Computed geometry (gas phase, Å, at the energy minimum)

7
C2H3FS
H 0.2343 -1.2383 -0.9229
C -0.3824 -0.5822 -0.3263
C 0.2827 0.6089 0.2191
H -0.2462 1.5458 0.3145
F 1.5752 0.8132 -0.1449
S -0.0400 -0.6327 1.4658
H -1.4236 -0.5146 -0.6054
SMILES: F[C@H]1CS1

8
C3H3NS
S 0.2044 -1.6508 -0.5277
H 1.6189 0.2477 0.1754
C -0.5384 -0.0405 -0.1604
C -0.8581 0.2413 1.2181
C 0.8875 0.0177 -0.5852
H -1.2857 0.2897 -0.8672
H 1.0868 0.4081 -1.5719
N -1.1155 0.4866 2.3189
SMILES: N#C[C@H]1CS1

9
C2H5NS
H -1.5904 1.2680 -0.4995
H -1.2203 0.4914 1.1089
S 0.7837 1.5936 0.1494
H 0.5386 -1.1726 1.1481
H 1.4506 -1.5692 -0.1490
N 0.5319 -1.2666 0.1413
C 0.1705 -0.0489 -0.4790
C -0.8553 0.7985 0.1378
H 0.1907 -0.0942 -1.5581
SMILES: N[C@H]1CS1

12
C3H7NS
C 0.2644 0.5557 -0.3888
H 1.2250 1.0704 1.5185
S 1.9531 -0.1123 -0.5254
C 1.2583 1.2506 0.4527
H -0.0650 1.0601 -1.2878
H -0.4056 -1.9694 -0.8982
H -0.3299 -0.7337 1.1815
H -1.6286 0.2685 0.5177
H 1.5850 2.2363 0.1561
N -1.1861 -1.3578 -0.6920
C -0.7577 -0.3363 0.2538
H -1.9131 -1.9321 -0.2882
SMILES: NC[C@H]1CS1